**Isomers (calculated, gas phase, 298.15 K, ±0.2 kcal/mol)**

C11H15BClN5O2S2:

isomer	ΔH relative to the lowest isomer listed (kcal/mol)
C[C@H](c1nnns1)[C@H]1C[C@H](Cl)C[C@@]1(Sc1ccn[nH]1)B(O)O	2.1
C[C@H](c1nnns1)[C@H]1C[C@@H](Cl)C[C@]1(Sc1ccn[nH]1)B(O)O	0.0
C[C@H](c1nnns1)[C@H]1C[C@@H](Cl)C[C@@]1(Sc1ccn[nH]1)B(O)O	3.1
C[C@H](c1nnns1)[C@@H]1C[C@H](Cl)C[C@]1(Sc1ccn[nH]1)B(O)O	2.4

C7H14N2S:

isomer	ΔH relative to the lowest isomer listed (kcal/mol)
C1C[C@H]2NCSC[C@H]2CN1	0.0
C1C[C@H]2NCSC[C@@H]2CN1	1.3

C7H7F3O3:

isomer	ΔH relative to the lowest isomer listed (kcal/mol)
C=C(CO/C=C/C(=O)O)C(F)(F)F	0.0
C=C(CO/C=C\C(=O)O)C(F)(F)F	3.6

C6H10ClNO2:

isomer	ΔH relative to the lowest isomer listed (kcal/mol)
O=C(CCCO)/N=C/CCl	0.0
O=C(CCCO)/N=C\CCl	0.3